Conformers of COC[C@@H](Nc1ccc(N)cc1)C(=O)O (calculated, isolated molecules, atoms numbered as in the SMILES, hydrogens last, from a machine-learned potential, ±0.1 kcal/mol)

| conformer | shape | energy above the lowest (kcal/mol) |
| --- | --- | --- |
| 1 | C1-O2-C3-C4 180°; O2-C3-C4-N5 56°; C3-C4-N5-C6 -155°; C4-N5-C6-C7 -29°; C8-C9-N10-H25 -27° | 0.00 |
| 2 | C1-O2-C3-C4 -175°; O2-C3-C4-N5 -51°; C3-C4-N5-C6 -89°; C4-N5-C6-C7 -63°; C8-C9-N10-H25 -27°; hydrogen bond N5-H···O2 2.22 Å | 0.30 |
| 3 | C1-O2-C3-C4 -175°; O2-C3-C4-N5 -52°; C3-C4-N5-C6 -91°; C4-N5-C6-C7 122°; C8-C9-N10-H25 -27°; hydrogen bond N5-H···O2 2.22 Å | 0.38 |
| 4 | C1-O2-C3-C4 -174°; O2-C3-C4-N5 59°; C3-C4-N5-C6 41°; C4-N5-C6-C7 61°; C8-C9-N10-H25 155° | 1.31 |